Conformers, computed (gas phase, atoms numbered as in the SMILES, hydrogens last, machine-learned potential, ±0.004 eV)

**NCC[C@H](F)C=O**

| conformer | shape | relative energy (eV) |
| --- | --- | --- |
| 1 | H8-N1-C2-C3 -171°; N1-C2-C3-C4 53°; C2-C3-C4-F5 53°; C3-C4-C6-O7 -62° | 0.000 |
| 2 | H8-N1-C2-C3 -73°; N1-C2-C3-C4 -64°; C2-C3-C4-F5 -67°; C3-C4-C6-O7 -53° | 0.054 |
| 3 | H8-N1-C2-C3 159°; N1-C2-C3-C4 52°; C2-C3-C4-F5 177°; C3-C4-C6-O7 -78° | 0.090 |
| 4 | H8-N1-C2-C3 85°; N1-C2-C3-C4 -55°; C2-C3-C4-F5 -57°; C3-C4-C6-O7 -63° | 0.101 |
| 5 | H8-N1-C2-C3 56°; N1-C2-C3-C4 179°; C2-C3-C4-F5 -66°; C3-C4-C6-O7 -60° | 0.113 |

**Nc1ccc([C@H](C=O)CCCO)cc1**

| conformer | shape | relative energy (eV) |
| --- | --- | --- |
| 1 | H15-N1-C2-C3 -26°; C4-C5-C6-C7 -120°; C5-C6-C7-O8 -111°; C5-C6-C9-C10 -157°; C6-C9-C10-C11 -64°; hydrogen bond O12-H···O8 1.99 Å | 0.000 |
| 2 | H15-N1-C2-C3 -158°; C4-C5-C6-C7 -147°; C5-C6-C7-O8 -138°; C5-C6-C9-C10 48°; C6-C9-C10-C11 69°; hydrogen bond O12-H···O8 2.01 Å | 0.038 |
| 3 | H15-N1-C2-C3 -156°; C4-C5-C6-C7 59°; C5-C6-C7-O8 -99°; C5-C6-C9-C10 -159°; C6-C9-C10-C11 -59° | 0.064 |
| 4 | H15-N1-C2-C3 156°; C4-C5-C6-C7 -112°; C5-C6-C7-O8 -118°; C5-C6-C9-C10 -56°; C6-C9-C10-C11 -56° | 0.080 |
| 5 | H15-N1-C2-C3 27°; C4-C5-C6-C7 58°; C5-C6-C7-O8 -109°; C5-C6-C9-C10 -179°; C6-C9-C10-C11 50° | 0.083 |

**Nc1ccc([C@H](C=O)CS)cc1**

| conformer | shape | relative energy (eV) |
| --- | --- | --- |
| 1 | H13-N1-C2-C3 -157°; C4-C5-C6-C7 -123°; C5-C6-C7-O8 -112°; C5-C6-C9-S10 -171°; C6-C9-S10-H21 -71° | 0.000 |
| 2 | H13-N1-C2-C3 26°; C4-C5-C6-C7 -124°; C5-C6-C7-O8 -119°; C5-C6-C9-S10 -66°; C6-C9-S10-H21 60° | 0.005 |
| 3 | H13-N1-C2-C3 -157°; C4-C5-C6-C7 -137°; C5-C6-C7-O8 -138°; C5-C6-C9-S10 62°; C6-C9-S10-H21 74° | 0.059 |
| 4 | H13-N1-C2-C3 157°; C4-C5-C6-C7 -124°; C5-C6-C7-O8 -105°; C5-C6-C9-S10 -171°; C6-C9-S10-H21 77° | 0.059 |
| 5 | H13-N1-C2-C3 26°; C4-C5-C6-C7 -143°; C5-C6-C7-O8 -145°; C5-C6-C9-S10 59°; C6-C9-S10-H21 -73° | 0.074 |

**Nc1ccc(C[C@H](Br)C=O)cc1**

| conformer | shape | relative energy (eV) |
| --- | --- | --- |
| 1 | H13-N1-C2-C3 -156°; C4-C5-C6-C7 -92°; C5-C6-C7-Br8 -167°; C6-C7-C9-O10 11° | 0.000 |
| 2 | H13-N1-C2-C3 26°; C4-C5-C6-C7 -101°; C5-C6-C7-Br8 -179°; C6-C7-C9-O10 -125° | 0.015 |
| 3 | H13-N1-C2-C3 -156°; C4-C5-C6-C7 99°; C5-C6-C7-Br8 -68°; C6-C7-C9-O10 -3° | 0.020 |
| 4 | H13-N1-C2-C3 156°; C4-C5-C6-C7 102°; C5-C6-C7-Br8 -64°; C6-C7-C9-O10 -111° | 0.034 |
| 5 | H13-N1-C2-C3 -156°; C4-C5-C6-C7 -91°; C5-C6-C7-Br8 69°; C6-C7-C9-O10 -98° | 0.043 |

**Nc1ccc(C[C@H](C=O)C(F)F)cc1**

| conformer | shape | relative energy (eV) |
| --- | --- | --- |
| 1 | H15-N1-C2-C3 -156°; C4-C5-C6-C7 -103°; C5-C6-C7-C8 -175°; C6-C7-C8-O9 14°; C6-C7-C10-F11 67° | 0.000 |
| 2 | H15-N1-C2-C3 -27°; C4-C5-C6-C7 -85°; C5-C6-C7-C8 76°; C6-C7-C8-O9 19°; C6-C7-C10-F11 -59° | 0.008 |
| 3 | H15-N1-C2-C3 27°; C4-C5-C6-C7 -83°; C5-C6-C7-C8 -71°; C6-C7-C8-O9 -33°; C6-C7-C10-F11 -64° | 0.026 |
| 4 | H15-N1-C2-C3 -27°; C4-C5-C6-C7 -71°; C5-C6-C7-C8 -67°; C6-C7-C8-O9 -138°; C6-C7-C10-F11 50° | 0.028 |
| 5 | H15-N1-C2-C3 -27°; C4-C5-C6-C7 95°; C5-C6-C7-C8 -80°; C6-C7-C8-O9 -5°; C6-C7-C10-F11 56° | 0.065 |

**Nc1ccc(C[C@H]([SiH3])C=O)cc1**

| conformer | shape | relative energy (eV) |
| --- | --- | --- |
| 1 | H13-N1-C2-C3 -156°; C4-C5-C6-C7 85°; C5-C6-C7-Si8 -165°; C6-C7-C9-O10 22° | 0.000 |
| 2 | H13-N1-C2-C3 -27°; C4-C5-C6-C7 -74°; C5-C6-C7-Si8 -56°; C6-C7-C9-O10 15° | 0.002 |
| 3 | H13-N1-C2-C3 156°; C4-C5-C6-C7 -107°; C5-C6-C7-Si8 -176°; C6-C7-C9-O10 -149° | 0.050 |
| 4 | H13-N1-C2-C3 157°; C4-C5-C6-C7 -72°; C5-C6-C7-Si8 -53°; C6-C7-C9-O10 -142° | 0.059 |
| 5 | H13-N1-C2-C3 27°; C4-C5-C6-C7 -99°; C5-C6-C7-Si8 52°; C6-C7-C9-O10 142° | 0.082 |